**Computed enthalpies of isomers of C2H2N2O (isolated molecules, 298.15 K, ±0.6 kJ/mol)**

isomer	relative enthalpy (kJ/mol)
N#C/C=N/O	0.0
N#C/C=N\O	0.0